Interaction energies, calculated (isolated molecules, molecules kept rigid in the shapes that they have in contact, zero with the same shapes far apart, machine-learned potential, ±0.1 kcal/mol):

**O=c1cc[nH]c(=O)[nH]1 and CCCC, C···C**

distance (Å): interaction energy (kcal/mol)
3.14: -1.8
3.34: -3.7
3.54: -4.1
3.74: -3.9
3.94: -3.4
4.24: -2.6
4.54: -1.9
5.04: -1.1
5.54: -0.6
6.54: -0.3
7.54: -0.1
9.54: 0.0

**NC[C@@H](F)Cl and O=c1cccc[nH]1, N···H**

1.53: -4.9
1.73: -10.0
1.93: -11.1
2.13: -10.5
2.33: -9.2
2.63: -7.0
2.93: -5.2
3.43: -3.1
3.93: -1.9
4.93: -0.9
5.93: -0.4
7.93: -0.2